Calculated enthalpies of isomers (gas phase, 298.15 K)

**C8H14O2 (±0.8 kJ/mol)**

isomer: enthalpy above the lowest of these (kJ/mol)
- C=C(CO/C=C\CC)OC: 0
- C=C(CO/C=C/CC)OC: 0

**C15H24N4O2S (±1.3 kJ/mol)**

- C=C[C@](/C=C/c1nnns1)(CO)[C@H](NC1CCCCC1)OC: 0
- C=C[C@](/C=C/c1nnns1)(CO)[C@@H](NC1CCCCC1)OC: 8
- C=C[C@](/C=C\c1nnns1)(CO)[C@H](NC1CCCCC1)OC: 9
- C=C[C@](/C=C\c1nnns1)(CO)[C@@H](NC1CCCCC1)OC: 23

**C8H10O2S (±0.9 kJ/mol)**

- CS(=O)(=O)[C@@H]1[C@H]2C=CC=C[C@H]21: 0
- CS(=O)(=O)[C@H]1[C@H]2C=CC=C[C@H]21: 30

**C8H17N (±0.8 kJ/mol)**

- CC(C)[C@H]1CCC[C@@H]1N: 0
- CC(C)[C@H]1CCC[C@H]1N: 0

**C16H22O (±3 kJ/mol)**

- c1ccc2c(c1)CC[C@H](OC1CCCCC1)C2: 0
- c1ccc(CC[C@]23CCCC[C@H]2CCO3)cc1: 18
- c1ccc2c(c1)CC[C@H]1CCCCC[C@H]1OC2: 57
- C=Cc1ccccc1[C@H](COCC)C1CCC1: 198

**C9H9NO2S2 (±3 kJ/mol)**

- CS[C@H]1C(=O)NC(=O)[C@@H]1c1cccs1: 0
- CS(=O)(=O)c1cccc2cc(S)[nH]c12: 62
- CS(=O)(=O)c1cc2cccc(S)c2[nH]1: 77
- C#Cc1cccc(S(=O)(=O)NCS)c1: 266
- C#CCNS(=O)(=O)c1cccc(S)c1: 277

**C8H14O2 (±1.9 kJ/mol)**

- COC(=O)[C@H]1CCC[C@@H]1C: 0
- C=C(C)CC(=O)OCCC: 49
- COC(=O)/C=C/CC(C)C: 50
- CC[C@H]1CC[C@@H]1OC(C)=O: 56
- C=C[C@H](C)CCC(=O)OC: 63
- CO[C@H](C=O)/C=C/C(C)C: 168
- COCCC(=O)CC1CC1: 179
- CO[C@H](C=O)CC1CCC1: 193
- OC/C=C/[C@H](O)C1CCC1: 196
- OC/C=C/[C@H]1C[C@H]1CCO: 202
- CC#C[C@](O)(CCC)OC: 219
- CO/C=C/OCC1CCC1: 275

**C7H12N2O3 (±0.9 kJ/mol)**

- C=C(C)C/N=C(\C[N+](=O)[O-])OC: 0
- C=C(C)C/N=C(/C[N+](=O)[O-])OC: 17